Reaction energies, calculated (isolated molecules, 298.15 K, ±0.8 kcal/mol)

reaction,reaction enthalpy (kcal/mol),ΔG (kcal/mol),log10 K
CC(=O)NC1=CC1CC(=O)O + Cl → CC(=O)NC1C(Cl)C1CC(=O)O,-30.7,-20.6,15.1
Cc1cc(C=NO)nc2noc(C#N)c12 + O → Cc1cc(C=NO)nc2noc(C(N)=O)c12,-23.5,-12.1,8.8
CS(=O)CC=S + ClCl → O=S(CCl)CC=S + Cl,-24.7,-23.9,17.5
CC(C)(C)c1ccc2nc(C(C)(C)C)[nH]c2c1 + ClCl → CC(C)(C)c1nc2ccc(C(C)(C)CCl)cc2[nH]1 + Cl,-28.9,-28.1,20.6